**Reaction enthalpies from bond strengths, calculated (isolated molecules, 298.15 K, bond dissociation enthalpies in kJ/mol, ±2 kJ/mol)**

COCC(O)C=CC(C)C + ammonia (N) → COCC(N)O + C=CC(C)C
Broken: C-C in COCC(O)C=CC(C)C 407.9, N-H in ammonia (N) 448.6
Formed: C-N in COCC(N)O 372.0, C-H in C=CC(C)C 464.3
ΔH = 856.5 - 836.3 = 20.2 kJ/mol